Computed conformers (isolated molecules, atoms numbered as in the SMILES, hydrogens last, ±0.004 eV):

CS(=O)(=O)C[SiH2]CF:

conformer: shape, ΔE (eV)
1: C1-S2-C5-Si6 -166°; S2-C5-Si6-C7 83°; C5-Si6-C7-F8 56°, 0.000
2: C1-S2-C5-Si6 92°; S2-C5-Si6-C7 -52°; C5-Si6-C7-F8 -53°, 0.032
3: C1-S2-C5-Si6 -78°; S2-C5-Si6-C7 -77°; C5-Si6-C7-F8 -59°, 0.040
4: C1-S2-C5-Si6 -171°; S2-C5-Si6-C7 -170°; C5-Si6-C7-F8 -54°, 0.064
5: C1-S2-C5-Si6 -80°; S2-C5-Si6-C7 167°; C5-Si6-C7-F8 -56°, 0.075

CS(=O)(=O)C[SiH2]c1ccc(C#N)cc1:

1: C1-S2-C5-Si6 167°; S2-C5-Si6-C7 -92°; C5-Si6-C7-C8 -105°, 0.000
2: C1-S2-C5-Si6 87°; S2-C5-Si6-C7 -53°; C5-Si6-C7-C8 -88°, 0.012
3: C1-S2-C5-Si6 -76°; S2-C5-Si6-C7 -88°; C5-Si6-C7-C8 64°, 0.030
4: C1-S2-C5-Si6 -174°; S2-C5-Si6-C7 -67°; C5-Si6-C7-C8 76°, 0.032
5: C1-S2-C5-Si6 -180°; S2-C5-Si6-C7 180°; C5-Si6-C7-C8 90°, 0.066

CS(=O)(=O)C[SiH2]c1ccccc1:

1: C1-S2-C5-Si6 84°; S2-C5-Si6-C7 -52°; C5-Si6-C7-C8 -86°, 0.000
2: C1-S2-C5-Si6 170°; S2-C5-Si6-C7 -96°; C5-Si6-C7-C8 68°, 0.018
3: C1-S2-C5-Si6 74°; S2-C5-Si6-C7 91°; C5-Si6-C7-C8 -57°, 0.040
4: C1-S2-C5-Si6 180°; S2-C5-Si6-C7 180°; C5-Si6-C7-C8 -89°, 0.061

CS(=O)(=O)[SiH2]CC(=O)O:

1: C1-S2-Si5-C6 98°; S2-Si5-C6-C7 -59°; Si5-C6-C7-O8 -16°; C6-C7-O9-H17 -179°, 0.000
2: C1-S2-Si5-C6 180°; S2-Si5-C6-C7 -180°; Si5-C6-C7-O8 0°; C6-C7-O9-H17 180°, 0.020
3: C1-S2-Si5-C6 54°; S2-Si5-C6-C7 33°; Si5-C6-C7-O8 -100°; C6-C7-O9-H17 -173°, 0.030
4: C1-S2-Si5-C6 -54°; S2-Si5-C6-C7 -50°; Si5-C6-C7-O8 -81°; C6-C7-O9-H17 -173°, 0.066
5: C1-S2-Si5-C6 -74°; S2-Si5-C6-C7 -175°; Si5-C6-C7-O8 -1°; C6-C7-O9-H17 -180°, 0.073

CS(=O)(=O)[SiH2]CCO:

1: C1-S2-Si5-C6 -173°; S2-Si5-C6-C7 -44°; Si5-C6-C7-O8 -45°; C6-C7-O8-H18 98°; hydrogen bond O8-H···O3 1.97 Å, 0.000
2: C1-S2-Si5-C6 -58°; S2-Si5-C6-C7 -48°; Si5-C6-C7-O8 73°; C6-C7-O8-H18 -87°; hydrogen bond O8-H···O4 1.92 Å, 0.024

CS(=O)(=O)[SiH2]Cc1ccccc1:

1: C1-S2-Si5-C6 -79°; S2-Si5-C6-C7 57°; Si5-C6-C7-C8 74°, 0.000
2: C1-S2-Si5-C6 -180°; S2-Si5-C6-C7 -180°; Si5-C6-C7-C8 -89°, 0.062
3: C1-S2-Si5-C6 -167°; S2-Si5-C6-C7 -80°; Si5-C6-C7-C8 -91°, 0.093
4: C1-S2-Si5-C6 -70°; S2-Si5-C6-C7 -177°; Si5-C6-C7-C8 -92°, 0.098